# Computed enthalpies of isomers of C10H14O2 (gas phase, 298.15 K, from a machine-learned potential, ±0.5 kcal/mol)

isomer: enthalpy above the lowest of these (kcal/mol)
- C#C[C@H]1CCCC[C@H]1OC(C)=O: 0.0
- C=CCC(=O)C(=O)CC1CCC1: 16.6
- C=C(C)CC(=O)C[C@H](O)C#CC: 27.9